# Dissociation curves, computed (gas phase, molecules kept rigid in the shapes that they have in contact, zero with the same shapes far apart, ±0.4 kJ/mol)

## O=CC#[N+][O-] and dimethylamine, CNC, C···N

| distance (Å) | interaction energy (kJ/mol) |
| --- | --- |
| 2.31 | -16.1 |
| 2.51 | -27.3 |
| 2.71 | -30.0 |
| 2.91 | -28.5 |
| 3.11 | -25.2 |
| 3.41 | -19.7 |
| 3.71 | -14.9 |
| 4.21 | -9.2 |
| 4.71 | -5.8 |
| 5.71 | -2.5 |
| 6.71 | -1.2 |
| 8.71 | -0.4 |

## methylamine, CN and hydroxylamine, NO, N···H

| distance (Å) | interaction energy (kJ/mol) |
| --- | --- |
| 1.47 | -9.5 |
| 1.67 | -32.1 |
| 1.87 | -37.1 |
| 2.07 | -34.5 |
| 2.27 | -29.4 |
| 2.57 | -21.5 |
| 2.87 | -15.0 |
| 3.37 | -8.2 |
| 3.87 | -4.6 |
| 4.87 | -1.6 |
| 5.87 | -0.6 |
| 7.87 | -0.1 |

## CSCSSC and acetonitrile, CC#N, S···C

| distance (Å) | interaction energy (kJ/mol) |
| --- | --- |
| 3.21 | -14.8 |
| 3.41 | -21.8 |
| 3.61 | -23.4 |
| 3.81 | -22.5 |
| 4.01 | -20.5 |
| 4.31 | -17.2 |
| 4.61 | -14.2 |
| 5.11 | -10.1 |
| 5.61 | -7.2 |
| 6.61 | -3.7 |
| 7.61 | -2.1 |
| 9.61 | -0.8 |

## dimethyl sulfone, CS(C)(=O)=O and nitromethane, C[N+](=O)[O-], S···O

| distance (Å) | interaction energy (kJ/mol) |
| --- | --- |
| 3.18 | -21.2 |
| 3.38 | -34.9 |
| 3.58 | -38.1 |
| 3.78 | -36.2 |
| 3.98 | -32.3 |
| 4.28 | -25.8 |
| 4.58 | -20.1 |
| 5.08 | -13.2 |
| 5.58 | -9.0 |
| 6.58 | -4.7 |
| 7.58 | -2.8 |
| 9.58 | -1.2 |